## Effects of one substituent, calculated (gas phase, 298.15 K, machine-learned potential, ±0.6 kcal/mol)

### Bond dissociation enthalpy

substituent,molecule,product,bond dissociation enthalpy (kcal/mol)
dimethylamino,COP(=O)(OC)OCN(C)C,[CH2]OP(=O)(OC)OCN(C)C + [H],99.7
ethyl,CCCOP(=O)(OC)OC,[CH2]OP(=O)(OC)OCCC + [H],99.7
carbamoyl,COP(=O)(OC)OCC(N)=O,[CH2]OP(=O)(OC)OCC(N)=O + [H],100.4
H,COP(=O)(OC)OC,[CH2]OP(=O)(OC)OC + [H],99.8
2-hydroxyethyl,COP(=O)(OC)OCCCO,[CH2]OP(=O)(OC)OCCCO + [H],100.8
nitro,COP(=O)(OC)OC[N+](=O)[O-],[CH2]OP(=O)(OC)OC[N+](=O)[O-] + [H],101.0
chloro,COP(=O)(OC)OCCl,[CH2]OP(=O)(OC)OCCl + [H],100.4
fluoromethyl,COP(=O)(OC)OCCF,[CH2]OP(=O)(OC)OCCF + [H],100.4
phenoxy,COP(=O)(OC)OCOc1ccccc1,[CH2]OP(=O)(OC)OCOc1ccccc1 + [H],100.3
methoxy,COCOP(=O)(OC)OC,[CH2]OP(=O)(OC)OCOC + [H],100.1
acetyl,COP(=O)(OC)OCC(C)=O,[CH2]OP(=O)(OC)OCC(C)=O + [H],99.5
isopropyl,COP(=O)(OC)OCC(C)C,[CH2]OP(=O)(OC)OCC(C)C + [H],99.7
vinyl,C=CCOP(=O)(OC)OC,[CH2]OP(=O)(OC)OCC=C + [H],99.8
amino,COP(=O)(OC)OCN,[CH2]OP(=O)(OC)OCN + [H],100.1
4-fluorophenyl,COP(=O)(OC)OCc1ccc(F)cc1,[CH2]OP(=O)(OC)OCc1ccc(F)cc1 + [H],100.2
methylsulfonyl,COP(=O)(OC)OCS(C)(=O)=O,[CH2]OP(=O)(OC)OCS(C)(=O)=O + [H],101.4
4-methoxyphenyl,COc1ccc(COP(=O)(OC)OC)cc1,[CH2]OP(=O)(OC)OCc1ccc(OC)cc1 + [H],100.1
trifluoromethyl,COP(=O)(OC)OCC(F)(F)F,[CH2]OP(=O)(OC)OCC(F)(F)F + [H],100.6
dimethylphosphino,COP(=O)(OC)OCP(C)C,[CH2]OP(=O)(OC)OCP(C)C + [H],99.4
ethynyl,C#CCOP(=O)(OC)OC,C#CCOP(=O)(O[CH2])OC + [H],100.0

### Imine formation with methylamine with CN

substituent,molecule,product,reaction enthalpy (kcal/mol)
phenyl,O=C(CBr)Cc1ccccc1,CN=C(CBr)Cc1ccccc1 + O,-1.8
methoxycarbonyl,COC(=O)CC(=O)CBr,CN=C(CBr)CC(=O)OC + O,-2.3
cyano,N#CCC(=O)CBr,CN=C(CBr)CC#N + O,-3.2
carboxy,O=C(O)CC(=O)CBr,CN=C(CBr)CC(=O)O + O,-2.8
fluoro,O=C(CF)CBr,CN=C(CF)CBr + O,-2.3
methyl,CCC(=O)CBr,CCC(CBr)=NC + O,-1.1
acetoxy,CC(=O)OCC(=O)CBr,CN=C(CBr)COC(C)=O + O,-2.3
nitro,O=C(CBr)C[N+](=O)[O-],CN=C(CBr)C[N+](=O)[O-] + O,-4.6
ethynyl,C#CCC(=O)CBr,C#CCC(CBr)=NC + O,-2.3
trifluoromethyl,O=C(CBr)CC(F)(F)F,CN=C(CBr)CC(F)(F)F + O,-3.9
chloro,O=C(CCl)CBr,CN=C(CCl)CBr + O,-3.0
carbamoyl,NC(=O)CC(=O)CBr,CN=C(CBr)CC(N)=O + O,-2.0
methylsulfonyl,CS(=O)(=O)CC(=O)CBr,CN=C(CBr)CS(C)(=O)=O + O,-3.6
methylthio,CSCC(=O)CBr,CN=C(CBr)CSC + O,-2.1
dimethylamino,CN(C)CC(=O)CBr,CN=C(CBr)CN(C)C + O,-2.4
hydroxymethyl,O=C(CBr)CCO,CN=C(CBr)CCO + O,-2.5
acetamido,CC(=O)NCC(=O)CBr,CN=C(CBr)CNC(C)=O + O,-3.0
isopropyl,CC(C)CC(=O)CBr,CN=C(CBr)CC(C)C + O,-1.5
amino,NCC(=O)CBr,CN=C(CN)CBr + O,-1.6
cyclopropyl,O=C(CBr)CC1CC1,CN=C(CBr)CC1CC1 + O,-1.9